Tautomeric equilibria, computed (gas phase, 298.15 K, from a machine-learned potential, ±0.5 kcal/mol)

| tautomer A | tautomer B | ΔH (A to B) (kcal/mol) | ΔG (A to B) (kcal/mol) |
| --- | --- | --- | --- |
| NC(=O)CNC(=O)C(N)O | N=C(O)CNC(=O)C(N)O | 13.1 | 12.8 |
| NC(=O)CNC(=O)C(N)O | NC(=O)CN=C(O)C(N)O | 13.0 | 12.5 |
| NC(=O)CNC(=O)C(N)O | N=C(O)CNC(O)C(=N)O | 29.6 | 29.5 |
| NC(=O)CNC(=O)C(N)O | NC(O)=CN=C(O)C(N)O | 31.8 | 31.7 |